# Bond lengths and angles, computed (isolated molecules, atoms numbered as in the SMILES, hydrogens last)

## O=[N+]([O-])[C@@H]1CCC[C@H](Br)N1

bond,length (Å)
O1=N2,1.217
N2-O3,1.220
N2-C4,1.551
C4-C5,1.513
C5-C6,1.523
C6-C7,1.521
C7-C8,1.514
C8-Br9,2.025
C8-N10,1.415
N10-C4,1.425

angle,value (degrees)
O1-N2-O3,125.7
O1-N2-C4,119.5
O3-N2-C4,114.8
N2-C4-C5,111.6
N2-C4-N10,110.7
C5-C4-N10,113.1
C4-C5-C6,112.2
C5-C6-C7,109.7
C6-C7-C8,111.1
C7-C8-Br9,107.9
C7-C8-N10,112.1
Br9-C8-N10,113.7
C8-N10-C4,119.4

## CC(=O)Nc1nccc(OC(C)=O)n1

bond,length (Å)
C1-C2,1.499
C2=O3,1.213
C2-N4,1.392
N4-C5,1.378
C5:N6,1.337
N6:C7,1.330
C7:C8,1.386
C8:C9,1.386
C9-O10,1.373
O10-C11,1.373
C11-C12,1.495
C11=O13,1.196
C9:N14,1.319
N14:C5,1.332

angle,value (degrees)
C1-C2-O3,122.7
C1-C2-N4,119.7
O3-C2-N4,117.6
C2-N4-C5,133.0
N4-C5-N6,113.8
N4-C5-N14,119.6
N6-C5-N14,126.6
C5-N6-C7,115.4
N6-C7-C8,123.6
C7-C8-C9,114.8
C8-C9-O10,123.4
C8-C9-N14,123.8
O10-C9-N14,112.7
C9-O10-C11,120.4

## C[C@@H](c1ccccc1)c1cccc2c1CC[C@@H]1CCNC[C@@H]21

bond,length (Å)
C1-C2,1.529
C2-C3,1.518
C3:C4,1.395
C4:C5,1.391
C5:C6,1.391
C6:C7,1.391
C7:C8,1.391
C2-C9,1.518
C9:C10,1.395
C10:C11,1.390
C11:C12,1.389
C12:C13,1.392
C13:C14,1.402
C14-C15,1.504
C15-C16,1.534
C16-C17,1.541
C17-C18,1.525
C18-C19,1.519
C19-N20,1.458
N20-C21,1.457
C21-C22,1.521
C8:C3,1.395
C14:C9,1.402
C22-C17,1.540
C22-C13,1.506

angle,value (degrees)
C1-C2-C3,109.2
C1-C2-C9,114.0
C3-C2-C9,111.6
C2-C3-C4,121.3
C2-C3-C8,120.0
C4-C3-C8,118.6
C3-C4-C5,120.6
C4-C5-C6,120.3
C5-C6-C7,119.5
C6-C7-C8,120.0
C7-C8-C3,121.0
C2-C9-C10,121.5
C2-C9-C14,120.0
C10-C9-C14,118.5

## C[C@@H](c1ccccc1)c1cccc2c1CC[C@H]1CCNC[C@@H]21

bond,length (Å)
C1-C2,1.530
C2-C3,1.519
C3:C4,1.394
C4:C5,1.392
C5:C6,1.390
C6:C7,1.391
C7:C8,1.390
C2-C9,1.517
C9:C10,1.391
C10:C11,1.392
C11:C12,1.382
C12:C13,1.398
C13:C14,1.399
C14-C15,1.512
C15-C16,1.522
C16-C17,1.523
C17-C18,1.529
C18-C19,1.526
C19-N20,1.460
N20-C21,1.456
C21-C22,1.541
C8:C3,1.395
C14:C9,1.411
C22-C17,1.531
C22-C13,1.511

angle,value (degrees)
C1-C2-C3,109.0
C1-C2-C9,113.9
C3-C2-C9,112.1
C2-C3-C4,121.5
C2-C3-C8,119.8
C4-C3-C8,118.6
C3-C4-C5,120.6
C4-C5-C6,120.3
C5-C6-C7,119.5
C6-C7-C8,120.0
C7-C8-C3,120.9
C2-C9-C10,120.9
C2-C9-C14,119.6
C10-C9-C14,119.5

## S=C(CS)OCc1ccc(Cl)cc1

bond,length (Å)
S1=C2,1.630
C2-C3,1.500
C3-S4,1.817
C2-O5,1.331
O5-C6,1.440
C6-C7,1.501
C7:C8,1.391
C8:C9,1.390
C9:C10,1.388
C10-Cl11,1.731
C10:C12,1.389
C12:C13,1.388
C13:C7,1.394

angle,value (degrees)
S1-C2-C3,123.4
S1-C2-O5,126.6
C3-C2-O5,110.0
C2-C3-S4,110.1
C2-O5-C6,118.3
O5-C6-C7,111.2
C6-C7-C8,120.6
C6-C7-C13,120.1
C8-C7-C13,119.3
C7-C8-C9,120.7
C8-C9-C10,119.0
C9-C10-Cl11,119.4
C9-C10-C12,121.2
Cl11-C10-C12,119.3

## C=C[C@@](N)(C#N)CS(C)(=O)=O

bond,length (Å)
C1=C2,1.330
C2-C3,1.515
C3-N4,1.471
C3-C5,1.475
C5#N6,1.156
C3-C7,1.546
C7-S8,1.791
S8-C9,1.764
S8=O10,1.439
S8=O11,1.431

angle,value (degrees)
C1-C2-C3,125.4
C2-C3-N4,112.9
C2-C3-C5,110.0
C2-C3-C7,110.8
N4-C3-C5,107.2
N4-C3-C7,109.6
C5-C3-C7,106.0
C3-C5-N6,179.6
C3-C7-S8,115.6
C7-S8-C9,104.1
C7-S8-O10,108.7
C7-S8-O11,106.7
C9-S8-O10,108.0
C9-S8-O11,108.3